Calculated acidities (isolated molecules, 298.15 K, machine-learned potential, ±0.02 eV)

**CC(=O)C1CCCSC1**

{"ion_formed": "[CH2-]C(=O)C1CCCSC1", "atom": "C", "deprotonation_enthalpy_ev": 15.663}
{"ion_formed": "CC(=O)[C-]1CCCSC1", "atom": "C", "deprotonation_enthalpy_ev": 15.683}

**N#CCc1cnn[nH]1**

{"ion_formed": "N#CCc1cnn[n-]1", "atom": "N", "deprotonation_enthalpy_ev": 14.339}
{"ion_formed": "N#C[CH-]c1cnn[nH]1", "atom": "C", "deprotonation_enthalpy_ev": 14.764}

**NCNCN**

{"ion_formed": "NC[N-]CN", "atom": "N", "deprotonation_enthalpy_ev": 16.591}
{"ion_formed": "[NH-]CNCN", "atom": "N", "deprotonation_enthalpy_ev": 16.740}

**Oc1cnc(O)nc1**

{"ion_formed": "[O-]c1cnc(O)nc1", "atom": "O", "deprotonation_enthalpy_ev": 14.690}
{"ion_formed": "[O-]c1ncc(O)cn1", "atom": "O", "deprotonation_enthalpy_ev": 14.962}

**C#Cc1nc(F)n[nH]1**

{"ion_formed": "C#Cc1nc(F)n[n-]1", "atom": "N", "deprotonation_enthalpy_ev": 14.310}
{"ion_formed": "[C-]#Cc1nc(F)n[nH]1", "atom": "C", "deprotonation_enthalpy_ev": 15.364}

**CC#CC=CCC#N**

{"ion_formed": "CC#CC=C[CH-]C#N", "atom": "C", "deprotonation_enthalpy_ev": 15.084}